Electron affinities of radicals, computed (gas phase, 298.15 K, ±0.6 kcal/mol)

radical: anion, electron affinity (kcal/mol)
- [CH2]C(=O)ON1CCC(c2ccccc2)CC1: [CH2-]C(=O)ON1CCC(c2ccccc2)CC1, 43.7